## Calculated enthalpies of isomers (gas phase, 298.15 K)

### C9H13N5O4S (±3 kJ/mol)

isomer: relative enthalpy (kJ/mol)
O=C([C@@H]1CS[C@H](/C=C/NO)C1)N(CO)c1nnon1: 498
CC(C)(C)CCc1nnc(S(=O)(=O)c2nnno2)o1: 469
CC(C)c1cc(S(N)(=O)=O)[nH]c1OCc1nnno1: 327
C=C(c1cc(C(=O)OC)c(N(C)N)nn1)S(N)(=O)=O: 297
CNc1c[nH]c(S(=O)(=O)N(c2ccno2)[C@@H](C)O)n1: 266
NN[C@@H]1CSC[C@@H]1Nc1nc(C(=O)CC(=O)O)no1: 184
NC(=O)[C@@]1(S(=O)(=O)Nc2cccnn2)CCOCN1: 153
CC(=O)N[C@@]1(S(N)(=O)=O)Cc2nncnc2CCO1: 140
COC(=O)N(c1nc(C)n[nH]1)[C@@H]1OCS[C@H]1C(N)=O: 0

### C7H14N2O3S (±1 kJ/mol)

CC(=O)N[C@@H]1CCC[C@@H]1S(N)(=O)=O: 15
CC(=O)N[C@@H]1CCC[C@H]1S(N)(=O)=O: 0

### C11H12ClFO (±3 kJ/mol)

Fc1ccc(CC[C@@H](Cl)[C@@H]2CO2)cc1: 122
O=CC[C@@H](CCF)c1ccc(Cl)cc1: 43
O=CC[C@@H](CF)Cc1ccc(Cl)cc1: 38
O=CC[C@@H](CCCl)c1ccc(F)cc1: 36
CC(=O)CC[C@@H](Cl)c1ccc(F)cc1: 0

### C12H23NS (±1 kJ/mol)

C[C@@H]1CC[C@@H](C(C)(C)C)[C@H]2NCS[C@@H]21: 43
C[C@@H]1CC[C@@H](C(C)(C)C)[C@@H]2NCS[C@@H]21: 11
C[C@@H]1CC[C@@H](C(C)(C)C)[C@@H]2NCS[C@H]21: 2
C[C@@H]1CC[C@@H](C(C)(C)C)[C@H]2NCS[C@H]21: 0

### C12H13FO (±1 kJ/mol)

O=C[C@@H]1CC[C@@H](c2ccc(F)cc2)C1: 3
O=C[C@@H]1CC[C@H](c2ccc(F)cc2)C1: 0

### C7H13N (±0.8 kJ/mol)

CC/C=C\C=N/CC: 23
CC/C=C/C=N\CC: 14
CC/C=C\C=N\CC: 8
CC/C=C/C=N/CC: 0

### C9H9N3O4S (±3 kJ/mol)

CC(=O)ONC(=S)Nc1ccc([N+](=O)[O-])cc1: 314
N#Cc1nc(C(=O)OCN)sc1C(=O)CCO: 0

### C9H13F3O (±2 kJ/mol)

C=C[C@@H](CCC(F)(F)F)CC(C)=O: 89
C=C(C)[C@@H]1CC[C@@H](OC(F)(F)F)C1: 87
CC(=O)C(F)(F)C1(F)CCCCC1: 57
CC(=O)[C@@H]1CCC[C@@H](C(F)(F)F)C1: 1
CC(=O)[C@H]1CC[C@H](C(F)(F)F)CC1: 0